Calculated bond dissociation enthalpy by substituent (gas phase, 298.15 K, ±0.5 kcal/mol)

substituent,molecule,product,bond dissociation enthalpy (kcal/mol)
formyl,O=CCC(=O)c1cccc(F)c1,[CH2]C=O + O=[C]c1cccc(F)c1,75.9
methylthio,CSCC(=O)c1cccc(F)c1,[CH2]SC + O=[C]c1cccc(F)c1,76.9
carboxy,O=C(O)CC(=O)c1cccc(F)c1,[CH2]C(=O)O + O=[C]c1cccc(F)c1,78.4
methoxycarbonyl,COC(=O)CC(=O)c1cccc(F)c1,[CH2]C(=O)OC + O=[C]c1cccc(F)c1,79.2
cyclopropyl,O=C(CC1CC1)c1cccc(F)c1,O=[C]c1cccc(F)c1 + [CH2]C1CC1,81.5
fluoro,O=C(CF)c1cccc(F)c1,O=[C]c1cccc(F)c1 + [CH2]F,81.8
carbamoyl,NC(=O)CC(=O)c1cccc(F)c1,[CH2]C(N)=O + O=[C]c1cccc(F)c1,81.9
acetoxy,CC(=O)OCC(=O)c1cccc(F)c1,[CH2]OC(C)=O + O=[C]c1cccc(F)c1,82.2
methyl,CCC(=O)c1cccc(F)c1,[CH2]C + O=[C]c1cccc(F)c1,84.6
benzyl,O=C(CCc1ccccc1)c1cccc(F)c1,O=[C]c1cccc(F)c1 + [CH2]Cc1ccccc1,85.4
H,CC(=O)c1cccc(F)c1,[CH3] + O=[C]c1cccc(F)c1,85.4
hydroxymethyl,O=C(CCO)c1cccc(F)c1,O=[C]c1cccc(F)c1 + [CH2]CO,87.1